# Geometry and vibrations of C#C[C@@]1(C)CCC[C@](O)(C(F)(F)P(C)C)C1, C12H19F2OP, calculated (isolated molecules, Å, at the energy minimum)

Harmonic vibrations (cm^-1): 41, 62, 85, 100, 135, 171, 179, 188, 195, 203, 221, 232, 256, 265, 272, 283, 303, 309, 327, 351, 353, 383, 404, 415, 482, 507, 516, 567, 582, 622, 646, 659, 691, 701, 730, 732, 830, 845, 853, 884, 891, 916, 921, 947, 979, 981, 989, 1042, 1056, 1073, 1083, 1107, 1121, 1131, 1180, 1216, 1230, 1245, 1269, 1316, 1322, 1332, 1336, 1339, 1376, 1383, 1389, 1412, 1433, 1462, 1473, 1476, 1476, 1483, 1488, 1496, 1499, 1504, 1506, 2156, 3023, 3036, 3040, 3043, 3043, 3048, 3052, 3083, 3091, 3108, 3111, 3119, 3124, 3126, 3127, 3144, 3164, 3458, 3764
Zero-point energy: 7.893 eV
Entropy at 298.15 K (vibrations below 60 cm^-1 counted as 60): 554.5 J/(mol K)
Rotational constants (GHz): 0.932, 0.306, 0.294

35
C#C[C@@]1(C)CCC[C@](O)(C(F)(F)P(C)C)C1
H -1.89 2.22 1.36
C 0.47 1.18 0.36
C 1.62 -3.79 1.59
H -0.48 4.48 -0.03
H -2.49 2.89 -0.16
F 2.14 -0.97 0.55
H 2.62 -3.35 1.50
C -0.31 2.40 -2.86
F 0.64 -1.11 2.13
H -0.26 2.44 -3.92
H -1.56 -0.30 1.59
H 2.41 -2.85 -1.06
C -2.38 0.73 -0.11
C -1.51 -0.37 0.50
H 0.89 -2.85 -1.99
H 1.48 1.28 -0.03
C 0.12 3.65 0.35
H -3.41 0.61 0.23
C 0.82 -1.27 0.78
H 0.52 1.29 1.45
H -1.87 -1.35 0.21
H 1.52 -4.37 -1.31
H 1.26 -3.64 2.61
H -0.07 0.22 -1.85
C -0.41 2.32 -0.18
C -0.06 -0.23 0.05
P 0.44 -3.07 0.39
C 1.42 -3.29 -1.14
H 0.06 3.66 1.44
C -1.87 2.11 0.27
H 1.68 -4.86 1.40
C -0.35 2.36 -1.65
O 0.08 -0.57 -1.32
H 1.15 3.81 0.06
H -2.40 0.63 -1.20